**Geometry (calculated, gas phase, Å, at the energy minimum)**

C=C/C=N/CCc1ccccc1, C11H13N

Rotational constants (GHz): 1.268, 0.682, 0.513

25
C=C/C=N/CCc1ccccc1
H 0.7209 -1.9090 -0.2782
C -2.1097 -0.3306 0.8278
H 2.4307 0.8992 -3.0249
H 2.7064 0.8691 3.7270
H 1.7937 1.9925 2.5776
C 0.9393 0.0891 2.8701
H -1.7395 -2.1568 -0.2330
C 0.6019 -1.0957 -0.9816
C 1.8640 1.0326 3.0721
H -3.0531 -0.6571 1.2657
H -2.1805 0.7421 0.6069
N -1.0518 -0.6223 1.7730
C 0.3007 1.0083 -2.7677
C -0.1963 0.2981 1.9819
C -1.8704 -1.1023 -0.4760
C -0.8078 0.4758 -2.1193
H -2.7614 -1.0108 -1.0985
C -0.6730 -0.5823 -1.2201
C 1.7141 -0.5659 -1.6269
H -0.2713 1.2797 1.4980
H 0.1761 1.8253 -3.4647
C 1.5671 0.4885 -2.5213
H -1.7920 0.8835 -2.3143
H 0.9967 -0.8766 3.3547
H 2.6951 -0.9744 -1.4282

C=C/C=N\CCc1ccccc1, C11H13N

Rotational constants (GHz): 1.241, 0.839, 0.637

25
C=C/C=N\CCc1ccccc1
H 0.2208 -0.7280 -2.2391
C -1.3103 -1.8408 0.6686
C 0.8415 -0.3338 -1.4453
H -1.8356 -2.7587 0.9314
H 2.9219 2.2595 -0.7774
H 3.0405 1.0744 1.3941
C 2.3565 1.3513 -0.6229
C 0.0349 -2.2131 0.0295
H -2.4867 2.7790 -0.2292
C 2.4215 0.6858 0.5973
H -1.1327 -1.2834 1.5930
C 1.5685 0.8355 -1.6452
H 1.5168 1.3439 -2.5980
C -1.5870 1.0917 0.6582
C 1.6933 -0.4820 0.7919
H -0.9006 0.7350 1.4119
N -2.1415 -1.1363 -0.2896
C 0.8898 -1.0036 -0.2236
C -2.2268 0.1373 -0.2512
H -0.1621 -2.7405 -0.9040
H -1.3435 3.1256 1.1816
H 1.7467 -0.9969 1.7437
H 0.5524 -2.9006 0.7003
H -2.8610 0.5958 -1.0100
C -1.8172 2.4030 0.5340

C=C/C=N/CCl, C4H6ClN

Rotational constants (GHz): 12.290, 1.030, 1.009

12
C=C/C=N/CCl
N 0.1483 -1.0949 -0.4752
H -0.1766 2.3561 1.4087
H 1.2537 2.0453 2.5357
C -0.0392 0.0440 0.0685
C -0.7635 -1.4409 -1.5296
Cl 0.1223 -1.5347 -3.0769
H 1.6033 -0.1554 1.4633
H -1.1703 -2.4306 -1.3503
C 0.6210 1.7006 1.7320
H -0.8436 0.7147 -0.2557
C 0.8106 0.5111 1.1527
H -1.5662 -0.7153 -1.6732

C=C/C=N\Cc1ccc(Cl)cc1, C10H10ClN

Rotational constants (GHz): 4.095, 0.265, 0.250

22
C=C/C=N\Cc1ccc(Cl)cc1
C 2.5807 2.5007 2.9723
H -3.4221 -0.3462 -2.2857
C -1.6149 -0.0731 -1.1457
H 1.4029 0.4157 -0.5092
C 0.6545 1.9692 1.5785
H 0.7633 -2.4368 -0.7097
C -0.4311 -0.6515 -0.6987
H 0.1739 2.8490 2.0039
H -1.8444 0.9414 -0.8569
C 0.5664 0.1183 0.1324
C -0.1494 -1.9690 -1.0575
Cl -3.2982 -3.0025 -3.2764
C 2.0118 1.7061 2.0594
C -1.0231 -2.7005 -1.8512
H 2.0458 3.3512 3.3750
C -2.5013 -0.7929 -1.9407
N -0.0264 1.3061 0.7276
H 2.5567 0.8610 1.6618
H 3.5819 2.3241 3.3359
C -2.1965 -2.1002 -2.2881
H -0.8053 -3.7222 -2.1247
H 0.9750 -0.5481 0.8978

C=C/C=N/Cc1ccc(F)cc1, C10H10FN

Rotational constants (GHz): 2.637, 0.352, 0.343

22
C=C/C=N/Cc1ccc(F)cc1
C 1.0602 3.2546 0.5951
C -0.0214 -0.2095 1.3088
H -0.7010 2.2317 1.3808
H 1.1040 5.3576 0.3977
C 0.7615 -2.5732 -1.5625
H 1.8895 -1.2577 -0.3021
H 2.0567 3.0860 0.2096
H -2.3228 -1.3390 0.4070
F -0.6576 -3.9385 -2.8431
C -0.1956 -1.1989 0.1849
H -1.0047 0.1215 1.6642
C -0.5084 -3.0424 -1.8520
N 0.8143 0.9041 0.8917
C 0.5456 4.4836 0.6967
H -0.4533 4.6379 1.0833
C -1.4568 -1.6874 -0.1399
C 0.9100 -1.6480 -0.5385
C -1.6258 -2.6186 -1.1613
H -2.5992 -3.0048 -1.4237
H 1.6061 -2.9300 -2.1326
H 0.4865 -0.6986 2.1433
C 0.3123 2.0695 0.9929

C=C/C=N\Cc1ccc([N+](=O)[O-])cc1, C10H10N2O2

Rotational constants (GHz): 3.136, 0.236, 0.220

24
C=C/C=N\Cc1ccc([N+](=O)[O-])cc1
O -3.9749 3.6058 0.6859
C -0.3133 0.4527 -0.2256
C 1.3877 -2.5510 0.9299
C -2.2580 1.5103 0.7391
H 3.1789 -4.4904 1.2398
C 2.5689 -2.8209 0.1093
O -2.9386 4.5439 -0.9678
H -1.0412 3.3765 -1.8200
C -1.1099 2.5552 -1.1249
C -2.1255 2.5369 -0.1796
C -1.3428 0.4642 0.7106
H 1.6979 -0.2318 -0.2835
H -3.0614 1.5388 1.4578
H 1.2280 -3.2411 1.7565
C 0.6947 -0.6689 -0.2911
N -3.0855 3.6453 -0.1514
H 2.7798 -2.1823 -0.7374
H 0.5795 -1.1815 -1.2519
H 4.2575 -4.0581 -0.1977
H 0.5933 1.5026 -1.8670
C -0.2073 1.5047 -1.1385
C 3.3809 -3.8444 0.3953
H -1.4163 -0.3484 1.4162
N 0.5277 -1.6181 0.7960